## Conformers of N#CC[C@H](C=O)/C=C\CCO, calculated (isolated molecules, atoms numbered as in the SMILES, hydrogens last, from a machine-learned potential, ±0.1 kcal/mol)

| conformer | shape | ΔE (kcal/mol) |
| --- | --- | --- |
| 1 | C2-C3-C4-C5 -173°; C3-C4-C5-O6 -4°; C3-C4-C7-C8 -121°; C7-C8-C9-C10 -92°; C8-C9-C10-O11 67° | 0.00 |
| 2 | C2-C3-C4-C5 72°; C3-C4-C5-O6 7°; C3-C4-C7-C8 -125°; C7-C8-C9-C10 -92°; C8-C9-C10-O11 68° | 1.23 |
| 3 | C2-C3-C4-C5 -174°; C3-C4-C5-O6 -3°; C3-C4-C7-C8 -111°; C7-C8-C9-C10 115°; C8-C9-C10-O11 60° | 1.35 |
| 4 | C2-C3-C4-C5 -68°; C3-C4-C5-O6 -19°; C3-C4-C7-C8 -127°; C7-C8-C9-C10 -103°; C8-C9-C10-O11 61° | 1.77 |
| 5 | C2-C3-C4-C5 -173°; C3-C4-C5-O6 -1°; C3-C4-C7-C8 -99°; C7-C8-C9-C10 -137°; C8-C9-C10-O11 -60° | 1.84 |